Conformers, computed (isolated molecules, atoms numbered as in the SMILES, hydrogens last, from a machine-learned potential, ±0.1 kcal/mol):

**O=[N+]([O-])COS(=O)(=O)c1ccccc1**

| conformer | shape | ΔE (kcal/mol) |
| --- | --- | --- |
| 1 | O1-N2-C4-O5 7°; N2-C4-O5-S6 -89°; C4-O5-S6-O7 -123°; O5-S6-C9-C10 -97° | 0.00 |
| 2 | O1-N2-C4-O5 172°; N2-C4-O5-S6 90°; C4-O5-S6-O7 129°; O5-S6-C9-C10 -80° | 0.02 |
| 3 | O1-N2-C4-O5 -177°; N2-C4-O5-S6 -89°; C4-O5-S6-O7 10°; O5-S6-C9-C10 -94° | 0.02 |

**CCO[C@H]1C[C@H](CN)[C@@H]1NC(=O)c1ccc2ccccc2c1**

| conformer | shape | ΔE (kcal/mol) |
| --- | --- | --- |
| 1 | C1-C2-O3-C4 -180°; C2-O3-C4-C5 179°; C5-C6-C7-N8 -169°; C6-C7-N8-H34 -176°; C6-C9-N10-C11 158°; hydrogen bond N10-H···N8 2.07 Å | 0.00 |
| 2 | C1-C2-O3-C4 -177°; C2-O3-C4-C5 179°; C5-C6-C7-N8 -168°; C6-C7-N8-H34 -176°; C6-C9-N10-C11 158°; hydrogen bond N10-H···N8 2.04 Å | 0.12 |
| 3 | C1-C2-O3-C4 174°; C2-O3-C4-C5 -180°; C5-C6-C7-N8 -47°; C6-C7-N8-H34 -172°; C6-C9-N10-C11 176°; hydrogen bond N10-H···N8 2.02 Å | 1.67 |
| 4 | C1-C2-O3-C4 -78°; C2-O3-C4-C5 -176°; C5-C6-C7-N8 -47°; C6-C7-N8-H34 -173°; C6-C9-N10-C11 -174°; hydrogen bond N10-H···N8 2.02 Å | 2.26 |
| 5 | C1-C2-O3-C4 180°; C2-O3-C4-C5 72°; C5-C6-C7-N8 75°; C6-C7-N8-H34 177°; C6-C9-N10-C11 75° | 4.96 |

**CCO[C@H]1C[C@@H](CN)[C@H]1NC(=O)c1ccc2ccccc2c1**

| conformer | shape | ΔE (kcal/mol) |
| --- | --- | --- |
| 1 | C1-C2-O3-C4 162°; C2-O3-C4-C5 173°; C5-C6-C7-N8 61°; C6-C7-N8-H34 -164°; C6-C9-N10-C11 -161°; hydrogen bond N8-H···O3 2.24 Å; hydrogen bond N10-H···N8 2.02 Å | 0.00 |
| 2 | C1-C2-O3-C4 174°; C2-O3-C4-C5 177°; C5-C6-C7-N8 -63°; C6-C7-N8-H34 -69°; C6-C9-N10-C11 -93°; hydrogen bond N10-H···O3 2.18 Å | 1.96 |
| 3 | C1-C2-O3-C4 84°; C2-O3-C4-C5 110°; C5-C6-C7-N8 168°; C6-C7-N8-H34 179°; C6-C9-N10-C11 169°; hydrogen bond N10-H···N8 2.09 Å | 2.34 |
| 4 | C1-C2-O3-C4 83°; C2-O3-C4-C5 114°; C5-C6-C7-N8 168°; C6-C7-N8-H34 178°; C6-C9-N10-C11 171°; hydrogen bond N10-H···N8 2.09 Å | 2.34 |
| 5 | C1-C2-O3-C4 179°; C2-O3-C4-C5 81°; C5-C6-C7-N8 -69°; C6-C7-N8-H34 -65°; C6-C9-N10-C11 -85° | 2.60 |

**CCO[C@H]1C[C@@H](CN)[C@@H]1NC(=O)c1ccc2ccccc2c1**

| conformer | shape | ΔE (kcal/mol) |
| --- | --- | --- |
| 1 | C1-C2-O3-C4 -179°; C2-O3-C4-C5 -174°; C5-C6-C7-N8 63°; C6-C7-N8-H34 65°; C6-C9-N10-C11 94° | 0.00 |
| 2 | C1-C2-O3-C4 -179°; C2-O3-C4-C5 -175°; C5-C6-C7-N8 -71°; C6-C7-N8-H34 66°; C6-C9-N10-C11 95° | 1.04 |
| 3 | C1-C2-O3-C4 -64°; C2-O3-C4-C5 -169°; C5-C6-C7-N8 53°; C6-C7-N8-H34 170°; C6-C9-N10-C11 -58° | 1.51 |
| 4 | C1-C2-O3-C4 -178°; C2-O3-C4-C5 179°; C5-C6-C7-N8 176°; C6-C7-N8-H34 -58°; C6-C9-N10-C11 -54° | 1.82 |
| 5 | C1-C2-O3-C4 -73°; C2-O3-C4-C5 87°; C5-C6-C7-N8 -68°; C6-C7-N8-H34 -175°; C6-C9-N10-C11 86° | 2.12 |

**NC(=O)[C@H]1CCC(=O)[C@@H](Br)C1**

| conformer | shape | ΔE (kcal/mol) |
| --- | --- | --- |
| 1 | H12-N1-C2-O3 -165°; N1-C2-C4-C5 177° | 0.00 |
| 2 | H12-N1-C2-O3 178°; N1-C2-C4-C5 127° | 0.07 |
| 3 | H12-N1-C2-O3 176°; N1-C2-C4-C5 -64° | 1.36 |
| 4 | H12-N1-C2-O3 -2°; N1-C2-C4-C5 158° | 3.00 |

**O=C(O)c1cc2ccc(F)cc2o1**

| conformer | shape | ΔE (kcal/mol) |
| --- | --- | --- |
| 1 | O1-C2-O3-H14 0°; O1-C2-C4-C5 0° | 0.00 |
| 2 | O1-C2-O3-H14 180°; O1-C2-C4-C5 0° | 1.78 |
| 3 | O1-C2-O3-H14 178°; O1-C2-C4-C5 177° | 5.88 |